Enthalpies of isomers, calculated (gas phase, 298.15 K)

C9H15N3 (±0.5 kcal/mol):

isomer	ΔH relative to the lowest isomer listed (kcal/mol)
CC(C)(C)c1cc(N)cc(N)n1	0.0
CC(C)c1ccnc(N(C)C)n1	16.2
CC(C)(C)c1cnc(CN)cn1	21.9
CN(C)c1cccc(N(C)C)n1	29.9
CN(C)c1ccnc(N(C)C)c1	33.9
CN(C)c1ccc(N(C)C)nc1	39.1
CN(C)c1ccncc1N(C)C	43.7
CN(C)c1cncc(N(C)C)c1	44.1

C10H9F3O (±0.2 kcal/mol):

isomer	ΔH relative to the lowest isomer listed (kcal/mol)
CC#C/C=C/C=C/C=C\OC(F)(F)F	0.0
CC#C/C=C/C=C/C=C/OC(F)(F)F	0.4
CC#C/C=C/C=C\C=C/OC(F)(F)F	1.4
CC#C/C=C/C=C\C=C\OC(F)(F)F	1.7